Isomers, calculated (gas phase, 298.15 K):

**C8H14Si (±0.19 kcal/mol)**

{"isomer": "C#CC[C@@H]1CC[C@H]([SiH3])C1", "enthalpy_above_the_lowest_of_these_kcal_per_mol": 0.1}
{"isomer": "C#CC[C@@H]1CC[C@@H]([SiH3])C1", "enthalpy_above_the_lowest_of_these_kcal_per_mol": 0.0}

**C12H19NO (±0.6 kcal/mol)**

{"isomer": "CN(C)[C@@H](CO)CCc1ccccc1", "enthalpy_above_the_lowest_of_these_kcal_per_mol": 10.4}
{"isomer": "CC(C)C[C@@H](CN)Oc1ccccc1", "enthalpy_above_the_lowest_of_these_kcal_per_mol": 3.4}
{"isomer": "CC(C)(C)c1cccc(OCCN)c1", "enthalpy_above_the_lowest_of_these_kcal_per_mol": 2.3}
{"isomer": "N#C[C@@H]1CCCC[C@@H]1C[C@H]1CCCO1", "enthalpy_above_the_lowest_of_these_kcal_per_mol": 0.0}